**Calculated electron affinities of radicals (isolated molecules, 298.15 K, machine-learned potential, ±2 kJ/mol)**

radical	anion	electron affinity (kJ/mol)
O=C([N]Cc1ccccc1)OCF	O=C([N-]Cc1ccccc1)OCF	306.5
O=C([N]Cc1ccccc1)OCS	O=C([N-]Cc1ccccc1)OCS	300.0
O=C(NCc1ccccc1)OC[S]	O=C(NCc1ccccc1)OC[S-]	240.6
O=C([N]Cc1ccccc1)OCc1ccccc1	O=C([N-]Cc1ccccc1)OCc1ccccc1	276.8